# Proton affinities of C=CC(OC(C)=O)C(C)(C)C, computed (isolated molecules, 298.15 K, ±2 kJ/mol)

ion formed: atom | proton affinity (kJ/mol)
- C=CC(OC(C)=[OH+])C(C)(C)C: O | 857
- C=CC([OH+]C(C)=O)C(C)(C)C: O | 782